Calculated reaction thermochemistry (gas phase, 298.15 K, ±0.9 kcal/mol):

reaction: type | ΔH (kcal/mol) | Gibbs energy of reaction (kcal/mol)
- CCNS(=O)(=O)c1cccc([N+](=O)[O-])c1 + O[N+](=O)[O-] = CCNS(=O)(=O)c1ccc([N+](=O)[O-])c([N+](=O)[O-])c1 + O: nitration of the aromatic ring with nitric acid | -17.4 | -16.0
- CCNS(=O)(=O)c1cccc([N+](=O)[O-])c1 + 3 [H][H] = CCNS(=O)(=O)c1cccc(N)c1 + 2 O: reduction of the nitro group with hydrogen | -112.2 | -109.0